**Electron affinities of radicals (calculated, isolated molecules, 298.15 K, ±0.5 kcal/mol)**

radical	anion	electron affinity (kcal/mol)
[CH2]C(=O)OC(CO)CO	[CH2-]C(=O)OC(CO)CO	53.9
CC(=O)OC(C[O])CO	CC(=O)OC(C[O-])CO	65.2
[CH2]C(=O)OCC#CC	[CH2-]C(=O)OCC#CC	42.0
CC(=S)OCC[NH]	CC(=S)OCC[NH-]	27.9
[CH2]C(=O)c1cncnc1	[CH2-]C(=O)c1cncnc1	57.4
[O]Cc1cccc(S)n1	[O-]Cc1cccc(S)n1	53.3
OCc1cccc([S])n1	OCc1cccc([S-])n1	65.6
[O]Nc1c[nH]cn1	[O-]Nc1c[nH]cn1	13.7
O[N]c1c[nH]cn1	O[N-]c1c[nH]cn1	16.9
ONC1=C[N]C=N1	ONc1c[n-]cn1	55.7
[C]#Cc1cc(S)on1	[C-]#Cc1cc(S)on1	85.5
C#Cc1cc([S])on1	C#Cc1cc([S-])on1	70.2